**Calculated electron affinities of radicals (isolated molecules, 298.15 K, ±1.9 kJ/mol)**

radical: anion; electron affinity (kJ/mol)
- CS(=O)[CH]N=C=N: CS(=O)[CH-]N=C=N; 176
- CN(C)C([NH])C(=O)NCBr: CN(C)C([NH-])C(=O)NCBr; 191
- [CH2]S(=O)CN=C=N: [CH2-]S(=O)CN=C=N; 210
- CSCC(C)OC(=O)[CH]C(F)F: CSCC(C)OC(=O)[CH-]C(F)F; 265
- [CH2]C(=O)C=C[N+](=O)[O-]: [CH2-]C(=O)C=C[N+](=O)[O-]; 272